Calculated positions (Å) and forces (eV/Å, ±0.009), one bond to hydrogen stretched or pressed. Atoms in the order of the SMILES, hydrogens last

molecule,bond,relaxed length (Å),length (Å),"force on H, away from its neighbour (eV/Å)",energy above the relaxed shape (eV)
CS(=O)(=O)/C=C/C=C\C=C\B(O)O,C1–H16,1.08,1.00,3.86,0.16

CS(=O)(=O)/C=C/C=C\C=C\B(O)O:

atom x y z Fx Fy Fz
C1 -2.17 0.91 -3.83 -3.10 -1.89 -0.54
S2 -2.68 0.17 -2.31 -0.09 -0.11 -0.09
O3 -3.86 -0.60 -2.58 0.01 0.01 0.02
O4 -2.70 1.19 -1.30 0.01 0.05 0.03
C5 -1.39 -0.95 -1.94 0.02 0.01 0.01
C6 -0.59 -0.74 -0.89 0.01 -0.02 0.00
C7 0.46 -1.67 -0.50 -0.03 0.02 -0.01
C8 1.28 -1.50 0.55 0.03 -0.02 0.01
C9 1.28 -0.40 1.49 -0.02 0.01 -0.02
C10 2.14 -0.30 2.51 0.00 0.01 0.01
B11 2.12 0.89 3.51 -0.01 0.01 -0.01
O12 3.06 0.89 4.51 0.01 0.03 0.04
O13 1.18 1.87 3.33 0.00 -0.01 -0.01
H14 -2.04 0.13 -4.58 -0.06 -0.02 0.00
H15 -2.98 1.58 -4.12 -0.06 -0.02 -0.02
H16 -1.33 1.42 -3.67 3.27 1.97 0.59
H17 -1.33 -1.82 -2.59 0.00 0.00 0.00
H18 -0.76 0.15 -0.30 0.00 0.01 0.00
H19 0.57 -2.55 -1.12 0.01 -0.02 -0.01
H20 2.03 -2.27 0.73 -0.01 0.01 0.00
H21 0.54 0.39 1.36 0.00 -0.01 0.01
H22 2.88 -1.08 2.64 0.00 -0.01 0.00
H23 3.02 1.64 5.11 0.00 -0.03 -0.02
H24 1.20 2.58 3.97 0.00 0.01 0.01